Heats of reaction, calculated (gas phase, 298.15 K, machine-learned potential, ±0.03 eV)

reaction: type | heat of reaction (eV)
CCc1cc(C)cc(Cl)n1 + ClCl (chlorine) = CCc1cc(CCl)cc(Cl)n1 + Cl (hydrogen chloride): chlorination of a saturated carbon | -1.111